# Conformers, calculated (gas phase, atoms numbered as in the SMILES, hydrogens last, machine-learned potential, ±0.4 kJ/mol)

## C/C(=N\c1ccc(Oc2n[nH]c(N)n2)cc1)[C@@]1(NN)CC[C@H]1N

conformer: shape | ΔE (kJ/mol)
1: C2-N3-C4-C5 117°; C6-C7-O8-C9 41°; C7-O8-C9-N10 -146°; N11-C12-N13-H30 43°; C1-C2-C17-N18 -178° | 0.0
2: C2-N3-C4-C5 120°; C6-C7-O8-C9 58°; C7-O8-C9-N10 3°; N11-C12-N13-H30 -42°; C1-C2-C17-N18 -136° | 2.8
3: C2-N3-C4-C5 70°; C6-C7-O8-C9 -119°; C7-O8-C9-N10 6°; N11-C12-N13-H30 41°; C1-C2-C17-N18 -41°; hydrogen bond N23-H···N3 2.17 Å | 4.3
4: C2-N3-C4-C5 117°; C6-C7-O8-C9 -141°; C7-O8-C9-N10 -150°; N11-C12-N13-H30 -41°; C1-C2-C17-N18 51° | 7.7
5: C2-N3-C4-C5 91°; C6-C7-O8-C9 60°; C7-O8-C9-N10 4°; N11-C12-N13-H30 43°; C1-C2-C17-N18 -158° | 11.1

## CC(C)CCc1cccc(C=O)c1

1: C1-C2-C4-C5 62°; C2-C4-C5-C6 61°; C4-C5-C6-C7 70°; C9-C10-C11-O12 -179° | 0.0
2: C1-C2-C4-C5 174°; C2-C4-C5-C6 -61°; C4-C5-C6-C7 108°; C9-C10-C11-O12 -179° | 0.3
3: C1-C2-C4-C5 62°; C2-C4-C5-C6 175°; C4-C5-C6-C7 87°; C9-C10-C11-O12 -180° | 1.0
4: C1-C2-C4-C5 -62°; C2-C4-C5-C6 -178°; C4-C5-C6-C7 94°; C9-C10-C11-O12 -180° | 1.1

## CP(C)C(=C=O)CC(C)(C)C

1: C1-P2-C4-C5 53°; P2-C4-C7-C8 -95°; C4-C7-C8-C9 57° | 0.0
2: C1-P2-C4-C5 -136°; P2-C4-C7-C8 -122°; C4-C7-C8-C9 58° | 3.7

## CC(=O)/C=C/C=O

1: C1-C2-C4-C5 1°; C4-C5-C6-O7 180° | 0.0
2: C1-C2-C4-C5 176°; C4-C5-C6-O7 179° | 3.7
3: C1-C2-C4-C5 177°; C4-C5-C6-O7 0° | 8.6
4: C1-C2-C4-C5 0°; C4-C5-C6-O7 1° | 9.8

## CNc1c(NOC(N)=O)csc1[C@@](OC)(C(=O)O)c1cc(Cl)n[nH]1

1: C1-N2-C3-C4 71°; C3-C4-N5-O6 162°; C4-N5-O6-C7 -90°; N5-O6-C7-N8 174°; O6-C7-N8-H30 164°; hydrogen bond N2-H···O17 2.24 Å; hydrogen bond O18-H···O14 1.88 Å | 0.0
2: C1-N2-C3-C4 75°; C3-C4-N5-O6 156°; C4-N5-O6-C7 117°; N5-O6-C7-N8 4°; O6-C7-N8-H30 -5°; hydrogen bond N2-H···O17 2.13 Å; hydrogen bond O18-H···O14 1.99 Å | 2.3
3: C1-N2-C3-C4 -87°; C3-C4-N5-O6 174°; C4-N5-O6-C7 113°; N5-O6-C7-N8 5°; O6-C7-N8-H30 -8°; hydrogen bond N24-H···O17 1.99 Å | 3.7
4: C1-N2-C3-C4 -67°; C3-C4-N5-O6 -162°; C4-N5-O6-C7 87°; N5-O6-C7-N8 -173°; O6-C7-N8-H30 -164°; hydrogen bond N2-H···O17 2.10 Å | 10.5
5: C1-N2-C3-C4 -79°; C3-C4-N5-O6 97°; C4-N5-O6-C7 94°; N5-O6-C7-N8 171°; O6-C7-N8-H30 14°; hydrogen bond N24-H···O17 2.06 Å | 12.8

## C=CO[C@@H](/C=C\SC)CC

1: C1-C2-O3-C4 0°; C2-O3-C4-C5 76°; O3-C4-C5-C6 -138°; C5-C6-S7-C8 153°; O3-C4-C9-C10 63° | 0.0
2: C1-C2-O3-C4 0°; C2-O3-C4-C5 74°; O3-C4-C5-C6 -145°; C5-C6-S7-C8 156°; O3-C4-C9-C10 -62° | 2.7
3: C1-C2-O3-C4 0°; C2-O3-C4-C5 157°; O3-C4-C5-C6 -138°; C5-C6-S7-C8 148°; O3-C4-C9-C10 172° | 6.2
4: C1-C2-O3-C4 -171°; C2-O3-C4-C5 70°; O3-C4-C5-C6 -130°; C5-C6-S7-C8 157°; O3-C4-C9-C10 63° | 7.0
5: C1-C2-O3-C4 -3°; C2-O3-C4-C5 76°; O3-C4-C5-C6 21°; C5-C6-S7-C8 -176°; O3-C4-C9-C10 -59° | 10.1